**Calculated bonds broken and formed (isolated molecules, 298.15 K, bond dissociation enthalpies in kJ/mol, ±1.9 kJ/mol)**

FC(F)C1(Cl)CC1 + Cl (hydrogen chloride) → ClC1(Cl)CC1 + FCF
Broken: C-C in FC(F)C1(Cl)CC1 418, Cl-H in Cl (hydrogen chloride) 431
Formed: C-Cl in ClC1(Cl)CC1 360, C-H in FCF 425
ΔH = 849 - 785 = 64 kJ/mol